## Heats of reaction, calculated (isolated molecules, 298.15 K, from a machine-learned potential, ±0.7 kcal/mol)

reaction: type | reaction enthalpy (kcal/mol) | Gibbs energy of reaction (kcal/mol)
CON1CC(Cl)C(C(=O)O)C1 + hydrogen chloride (Cl) -> CON1CCC(C(=O)O)C1 + chlorine (ClCl): reverse of the chlorination of a saturated carbon | 29.3 | 28.4
CON1CCC(C)C1 + formic acid (O=CO) -> CON1CCC(C(=O)O)C1 + methane (C): reverse of the exchange of groups with methane | -10.0 | -7.9
CC(=O)Oc1cccc(C(O)(C#N)CBr)c1 -> CC(=O)Oc1cccc(C(=O)CBr)c1 + hydrogen cyanide (C#N): reverse of the addition of hydrogen cyanide to the carbonyl group | 10.2 | -1.2
CC(=O)Oc1cccc(C(=O)CCl)c1 + hydrogen bromide (Br) -> CC(=O)Oc1cccc(C(=O)CBr)c1 + hydrogen chloride (Cl): reverse of the exchange of bromine for chlorine | -2.9 | -2.6
CSC1CC(Cl)(C(N)=O)CCC1=O + hydrogen chloride (Cl) -> CSC1CC(C(N)=O)CCC1=O + chlorine (ClCl): reverse of the chlorination of a saturated carbon | 29.5 | 27.7
CSC1CC(C(N)=O)CCC1(O)O -> CSC1CC(C(N)=O)CCC1=O + water (O): reverse of the hydration of the carbonyl group | 8.0 | -4.1
CN(C)COC(=O)C(N)(Cl)C(=O)O + hydrogen chloride (Cl) -> CN(C)COC(=O)C(N)C(=O)O + chlorine (ClCl): reverse of the chlorination of a saturated carbon | 22.8 | 22.8
CN(C)CO + NC(C(=O)O)C(=O)O -> CN(C)COC(=O)C(N)C(=O)O + water (O): reverse of the hydrolysis of the C(=O)-O bond | -4.0 | -2.7
acetylene (C#C) + CCOCNC(C)=O -> C#CCOCNC(C)=O + methane (C): reverse of the exchange of groups with methane | -2.8 | -2.8
C#CCOCN + acetic acid (CC(=O)O) -> C#CCOCNC(C)=O + water (O): reverse of the hydrolysis of the C(=O)-N bond | -3.0 | -1.8
ethylene (C=C) + CCOCC(C)=O -> C=CCOCC(C)=O + methane (C): reverse of the exchange of groups with methane | -3.5 | -2.5
CC(=O)COCCCBr -> C=CCOCC(C)=O + hydrogen bromide (Br): reverse of the addition of hydrogen bromide to the C=C bond | 18.8 | 7.4
CN(C)c1ocnc1Cl + hydrogen chloride (Cl) -> CN(C)c1cnco1 + chlorine (ClCl): reverse of the chlorination of the aromatic ring | 24.7 | 24.3
CN(CCl)c1cnco1 + hydrogen chloride (Cl) -> CN(C)c1cnco1 + chlorine (ClCl): reverse of the chlorination of a saturated carbon | 32.2 | 31.7
O=C(O)c1conc1Cl + hydrogen chloride (Cl) -> O=C(O)c1cnoc1 + chlorine (ClCl): reverse of the chlorination of the aromatic ring | 24.1 | 23.6
O=C(O)c1conc1[N+](=O)[O-] + water (O) -> O=C(O)c1cnoc1 + nitric acid (O[N+](=O)[O-]): reverse of the nitration of the aromatic ring with nitric acid | 16.2 | 15.1
COC(O)(Cc1ccc(C#N)c(Cl)c1)OC + hydrogen chloride (Cl) -> COC(O)(Cc1ccc(C#N)cc1)OC + chlorine (ClCl): reverse of the chlorination of the aromatic ring | 27.4 | 26.9
COC(O)(Cc1ccc(C#N)c([N+](=O)[O-])c1)OC + water (O) -> COC(O)(Cc1ccc(C#N)cc1)OC + nitric acid (O[N+](=O)[O-]): reverse of the nitration of the aromatic ring with nitric acid | 24.3 | 22.7
ammonia (N) + O=C(O)PCc1cccs1 -> NC(=O)PCc1cccs1 + water (O): reverse of the hydrolysis of the C(=O)-N bond | -1.9 | -2.2
NC(=O)PC(Cl)c1cccs1 + hydrogen chloride (Cl) -> NC(=O)PCc1cccs1 + chlorine (ClCl): reverse of the chlorination of a saturated carbon | 25.3 | 24.8
CC=CC(C)(C)C + CP(C)C -> CP(C)CC=CC(C)(C)C + methane (C): reverse of the exchange of groups with methane | -2.8 | -1.1
CP(C)CCCC(C)(C)C -> CP(C)CC=CC(C)(C)C + hydrogen ([H][H]): reverse of the hydrogenation of the C=C bond | 26.4 | 17.8
NC1(Oc2noc([N+](=O)[O-])c2S(N)(=O)=O)CCCCO1 + water (O) -> NC1(Oc2nocc2S(N)(=O)=O)CCCCO1 + nitric acid (O[N+](=O)[O-]): reverse of the nitration of the aromatic ring with nitric acid | 14.7 | 14.1
NC1(Oc2nocc2S(N)(=O)=O)OCCCC1Cl + hydrogen chloride (Cl) -> NC1(Oc2nocc2S(N)(=O)=O)CCCCO1 + chlorine (ClCl): reverse of the chlorination of a saturated carbon | 28.8 | 28.5